# Geometry, calculated (gas phase, Å, at the energy minimum)

26
C7H15FO2S
H -0.3976 -0.8309 2.3830
H 2.5715 1.3722 0.1521
H -0.3211 0.9296 2.5255
C 1.7657 -1.1784 0.7348
H -2.6169 0.3902 -3.5877
H -1.2963 -0.7874 -3.3584
S -2.3863 -0.1643 -1.3669
H 2.7057 1.1225 1.8961
C -0.9879 -0.6745 -0.3871
H 1.1028 -2.0435 0.7643
C -1.7501 0.1264 -2.9859
H -0.5238 -1.5261 -0.8820
C 0.0111 0.4261 -0.1057
H -0.5191 1.3521 0.1250
C 1.0140 0.1217 1.0090
O -3.2687 -1.2924 -1.4361
H 1.4876 2.2272 1.2537
H 2.5325 -1.3264 1.4951
H 2.2559 -1.1482 -0.2376
H 0.9880 -0.0721 3.1507
O -2.8536 1.0848 -0.8368
C 0.2679 0.0307 2.3395
H -1.0339 0.9400 -2.9529
H -1.4647 -1.0189 0.5303
F 0.7119 0.6559 -1.2987
C 2.0054 1.2834 1.0768
SMILES: CC(C)(C)[C@@H](F)CS(C)(=O)=O

32
C12H18FN
H -2.9756 -2.1769 -4.5419
C -0.2519 1.2144 2.9343
H 1.8037 3.1672 0.9746
C 2.1655 0.8499 2.3942
H 1.5509 -1.2913 -1.8045
F 1.3805 1.1758 -0.4023
C 0.2776 -0.6775 0.5306
C -2.2636 -1.7263 -2.0993
C 0.4791 -1.4172 -1.8780
H 2.4930 1.3678 3.2962
C -0.3176 -1.1601 -0.7635
H -3.3357 -1.8547 -2.1751
H -0.0194 1.7607 3.8486
H -1.4638 -2.2480 -5.2203
H -2.3397 -1.1336 -0.0484
H 1.2832 3.4318 2.6435
H -0.3521 0.1616 3.1953
H 1.2608 -1.1233 0.6848
H -0.3588 -0.9873 1.3602
H -1.2166 1.5717 2.5690
C -0.0776 -1.8228 -3.0832
H 0.0928 3.4045 1.3397
C -1.4585 -1.9800 -3.2098
H 0.5620 -2.0236 -3.9332
H -0.5086 1.3028 0.2446
H 2.0596 -0.2069 2.6388
C 0.4273 0.8350 0.5656
C -1.6950 -1.3223 -0.8983
H 2.9451 0.9541 1.6406
C 0.8504 1.4491 1.9023
C 1.0201 2.9548 1.6988
N -2.0167 -2.4493 -4.4038
SMILES: CC(C)(C)[C@@H](F)Cc1ccc(N)cc1